**Enthalpies of homolysis, calculated (gas phase, 298.15 K, machine-learned potential, ±2 kJ/mol)**

**Cc1ccnc(-c2ccccc2)c1**

bond,radicals formed,enthalpy of homolysis (kJ/mol)
C-C,Cc1c[c]ncc1 + [c]1ccccc1,477.3
C-H,Cc1[c]cnc(-c2ccccc2)c1 + [H],475.3
C-H,Cc1ccnc(-c2cc[c]cc2)c1 + [H],472.0
C-H,Cc1ccnc(-c2c[c]ccc2)c1 + [H],470.7
C-H,Cc1[c]c(-c2ccccc2)ncc1 + [H],466.9
C-H,Cc1ccnc(-c2[c]cccc2)c1 + [H],465.5
C-H,Cc1c[c]nc(-c2ccccc2)c1 + [H],447.3
C-C,[CH3] + [c]1ccnc(-c2ccccc2)c1,432.6
C-H,[CH2]c1ccnc(-c2ccccc2)c1 + [H],380.2

**Cc1ccnc(C#N)c1**

bond,radicals formed,enthalpy of homolysis (kJ/mol)
C-C,Cc1c[c]ncc1 + [C]#N,528.9
C-H,Cc1[c]c(C#N)ncc1 + [H],478.7
C-H,Cc1[c]cnc(C#N)c1 + [H],476.0
C-H,Cc1c[c]nc(C#N)c1 + [H],452.8
C-C,[CH3] + N#Cc1c[c]ccn1,438.2
C-H,[CH2]c1ccnc(C#N)c1 + [H],381.2

**Cc1ccnc(C(C)(C)C)c1**

bond,radicals formed,enthalpy of homolysis (kJ/mol)
C-H,Cc1[c]cnc(C(C)(C)C)c1 + [H],474.9
C-H,Cc1[c]c(C(C)(C)C)ncc1 + [H],467.0
C-H,Cc1c[c]nc(C(C)(C)C)c1 + [H],445.5
C-C,[CH3] + CC(C)(C)c1c[c]ccn1,430.9
C-H,[CH2]C(C)(C)c1cc(C)ccn1 + [H],427.7
C-C,Cc1c[c]ncc1 + C[C](C)C,401.1
C-H,[CH2]c1ccnc(C(C)(C)C)c1 + [H],379.3
C-C,C[C](C)c1cc(C)ccn1 + [CH3],318.3

**Cc1ccnc(C(N)=O)c1**

bond,radicals formed,enthalpy of homolysis (kJ/mol)
N-H,Cc1ccnc(C([NH])=O)c1 + [H],486.1
C-H,Cc1[c]c(C(N)=O)ncc1 + [H],483.1
C-H,Cc1[c]cnc(C(N)=O)c1 + [H],475.8
C-H,Cc1c[c]nc(C(N)=O)c1 + [H],452.3
C-N,Cc1ccnc([C]=O)c1 + [NH2],439.3
C-C,[CH3] + NC(=O)c1c[c]ccn1,434.9
C-C,Cc1c[c]ncc1 + N[C]=O,419.5
C-H,[CH2]c1ccnc(C(N)=O)c1 + [H],380.6

**Cc1ccnc(C2CC2)c1**

bond,radicals formed,enthalpy of homolysis (kJ/mol)
C-H,Cc1[c]cnc(C2CC2)c1 + [H],475.2
C-H,Cc1[c]c(C2CC2)ncc1 + [H],464.8
C-C,Cc1c[c]ncc1 + [CH]1CC1,456.0
C-H,Cc1ccnc(C2[CH]C2)c1 + [H],453.3
C-H,Cc1c[c]nc(C2CC2)c1 + [H],447.9
C-C,[CH3] + [c]1ccnc(C2CC2)c1,424.4
C-H,Cc1ccnc([C]2CC2)c1 + [H],416.5
C-H,[CH2]c1ccnc(C2CC2)c1 + [H],372.5